# Isomers, calculated (gas phase, 298.15 K)

## C7H8N2O (±0.2 kcal/mol)

| isomer | ΔH relative to the lowest isomer listed (kcal/mol) |
| --- | --- |
| C#C/C=C/C=N/NC(C)=O | 0.4 |
| C#C/C=C\C=N/NC(C)=O | 3.1 |
| C#C/C=C/C=N\NC(C)=O | 3.0 |
| C#C/C=C\C=N\NC(C)=O | 0.0 |

## C7H9F3O3 (±0.2 kcal/mol)

| isomer | ΔH relative to the lowest isomer listed (kcal/mol) |
| --- | --- |
| O=C(/C=C\[C@H](O)CCO)C(F)(F)F | 0.9 |
| O=C(/C=C/[C@H](O)CCO)C(F)(F)F | 0.0 |

## C12H16O (±0.2 kcal/mol)

| isomer | ΔH relative to the lowest isomer listed (kcal/mol) |
| --- | --- |
| COC/C(C)=C/Cc1ccccc1 | 0.0 |
| COC/C(C)=C\Cc1ccccc1 | 0.9 |

## C15H18ClNO (±0.3 kcal/mol)

| isomer | ΔH relative to the lowest isomer listed (kcal/mol) |
| --- | --- |
| CC(=O)/C(=N\[C@H]1CC[C@@H](Cl)C1)c1cccc(C)c1 | 2.2 |
| CC(=O)/C(=N/[C@H]1CC[C@@H](Cl)C1)c1cccc(C)c1 | 0.7 |
| CC(=O)/C(=N/[C@H]1CC[C@H](Cl)C1)c1cccc(C)c1 | 0.0 |
| CC(=O)/C(=N\[C@H]1CC[C@H](Cl)C1)c1cccc(C)c1 | 1.1 |

## C14H23N5O (±0.3 kcal/mol)

| isomer | ΔH relative to the lowest isomer listed (kcal/mol) |
| --- | --- |
| CC(=O)N[C@]12CCCN[C@H]1NCC[C@H]2Cc1ccn[nH]1 | 3.4 |
| CC(=O)N[C@]12CCCN[C@H]1NCC[C@@H]2Cc1ccn[nH]1 | 9.7 |
| CC(=O)N[C@]12CCCN[C@@H]1NCC[C@@H]2Cc1ccn[nH]1 | 0.0 |
| CC(=O)N[C@]12CCCN[C@@H]1NCC[C@H]2Cc1ccn[nH]1 | 3.5 |

## C9H12BClN4O3 (±0.8 kcal/mol)

| isomer | ΔH relative to the lowest isomer listed (kcal/mol) |
| --- | --- |
| CC(=O)N[C@H]1Cc2ncnnc2C[C@]1(Cl)B(O)O | 0.0 |
| C=Cc1nn(B(O)O/C=N/[C@H]2CCOC2)nc1Cl | 40.8 |